Relaxed molecules, calculated positions (Å). Atoms in no particular order

atom x y z
H1 1.74 1.25 -1.33
C2 2.26 0.30 -1.25
H3 0.30 -0.43 2.65
H4 -2.04 -1.51 -0.25
H5 -1.06 2.08 -1.15
H6 2.08 -0.29 -2.15
H7 2.08 0.16 0.87
C8 0.39 -0.78 0.00
C9 1.85 -0.45 0.00
O10 -1.46 0.96 1.40
C11 0.48 -1.44 2.28
H12 -2.30 -0.52 -1.72
H13 1.55 -1.67 2.29
N14 -0.37 -0.38 -0.95
S15 -2.43 0.77 0.28
C16 -1.77 -0.59 -0.77
H17 -0.04 -2.15 2.91
O18 -0.08 -1.59 0.98
C19 -2.11 2.10 -0.88
F20 3.62 0.55 -1.17
H21 -2.75 1.98 -1.75
H22 -2.35 3.03 -0.36
H23 2.43 -1.37 0.08

Bonds of each atom but hydrogen, with their lengths:
C2: H1 1.09, H6 1.09, C9 1.51, F20 1.39
C8: C9 1.50, N14 1.28, O18 1.36
C9: C2 1.51, H7 1.09, C8 1.50, H23 1.09
O10: S15 1.49
C11: H3 1.09, H13 1.09, H17 1.08, O18 1.42
N14: C8 1.28, C16 1.43
S15: O10 1.49, C16 1.84, C19 1.79
C16: H4 1.09, H12 1.09, N14 1.43, S15 1.84
O18: C8 1.36, C11 1.42
C19: H5 1.08, S15 1.79, H21 1.09, H22 1.09
F20: C2 1.39

Double bonds: C8=N14, O10=S15

C8=N14 Z: O18 and C16 on the same side

SMILES: CO/C(CCF)=N\C[S@](C)=O

Atoms in the order of the SMILES: C11, O18, C8, C9, C2, F20, N14, C16, S15, C19, O10

atom x y z
H1 -1.25 0.53 -2.15
H2 0.91 1.38 -2.05
H3 1.47 0.60 0.21
C4 -0.42 -0.31 0.40
O5 -0.54 -0.04 -2.45
H6 1.43 -0.29 -2.19
H7 -1.52 0.34 2.83
C8 0.64 0.35 -1.80
C9 0.59 0.22 -0.30
H10 -0.52 -1.82 2.70
Si11 -0.40 -0.42 2.24
H12 0.88 0.14 2.73
H13 -1.27 -0.69 -0.17

Bonds of each atom but hydrogen, with their lengths:
C4: C9 1.34, Si11 1.84, H13 1.09
O5: H1 0.96, C8 1.40
C8: H2 1.09, O5 1.40, H6 1.09, C9 1.51
C9: H3 1.09, C4 1.34, C8 1.51
Si11: C4 1.84, H7 1.48, H10 1.48, H12 1.48

Double bond: C4=C9

C9=C4 E: C8 and Si11 on opposite sides

SMILES: OC/C=C/[SiH3]

Atoms in the order of the SMILES: O5, C8, C9, C4, Si11